# Bond strengths, calculated (isolated molecules, 298.15 K, ±0.6 kcal/mol)

## CC(=O)Oc1cc(C(C)=O)nc(C(F)(F)F)c1

bond  radicals formed                                              bond dissociation enthalpy (kcal/mol)
C-O   acetyl radical (C[C]=O) + CC(=O)c1cc([O])cc(C(F)(F)F)n1      84.0
C-C   CC(=O)Oc1cc([C]=O)nc(C(F)(F)F)c1 + methyl radical ([CH3])    90.0
C-C   CC(=O)Oc1c[c]nc(C(F)(F)F)c1 + acetyl radical (C[C]=O)        94.9
C-H   [CH2]C(=O)c1cc(OC(C)=O)cc(C(F)(F)F)n1 + hydrogen atom ([H])  95.6
C-C   methyl radical ([CH3]) + CC(=O)c1cc(O[C]=O)cc(C(F)(F)F)n1    96.8
C-H   [CH2]C(=O)Oc1cc(C(C)=O)nc(C(F)(F)F)c1 + hydrogen atom ([H])  98.5
C-O   CC([O])=O + CC(=O)c1c[c]cc(C(F)(F)F)n1                       100.0
C-C   CC(=O)Oc1c[c]nc(C(C)=O)c1 + F[C](F)F                         104.5
C-H   CC(=O)Oc1[c]c(C(F)(F)F)nc(C(C)=O)c1 + hydrogen atom ([H])    115.0
C-H   CC(=O)Oc1[c]c(C(C)=O)nc(C(F)(F)F)c1 + hydrogen atom ([H])    116.5
C-F   CC(=O)Oc1cc([C](F)F)nc(C(C)=O)c1 + fluorine atom ([F])       119.0

## CC(=O)Oc1cc(C(C)C)cc(C=O)n1

bond  radicals formed                                        bond dissociation enthalpy (kcal/mol)
C-C   C[CH]c1cc(C=O)nc(OC(C)=O)c1 + methyl radical ([CH3])   77.5
C-O   acetyl radical (C[C]=O) + CC(C)c1cc([O])nc(C=O)c1      81.2
C-H   C[C](C)c1cc(C=O)nc(OC(C)=O)c1 + hydrogen atom ([H])    86.7
C-C   methyl radical ([CH3]) + CC(C)c1cc(C=O)nc(O[C]=O)c1    92.8
C-H   CC(=O)Oc1cc(C(C)C)cc([C]=O)n1 + hydrogen atom ([H])    93.5
C-C   CC(=O)Oc1cc(C(C)C)c[c]n1 + formyl radical ([CH]=O)     94.9
C-H   [CH2]C(=O)Oc1cc(C(C)C)cc(C=O)n1 + hydrogen atom ([H])  98.5
C-O   CC([O])=O + CC(C)c1c[c]nc(C=O)c1                       98.8
C-H   [CH2]C(C)c1cc(C=O)nc(OC(C)=O)c1 + hydrogen atom ([H])  101.8
C-C   CC(=O)Oc1c[c]cc(C=O)n1 + isopropyl radical (C[CH]C)    102.6
C-H   CC(=O)Oc1[c]c(C(C)C)cc(C=O)n1 + hydrogen atom ([H])    113.3
C-H   CC(=O)Oc1cc(C(C)C)[c]c(C=O)n1 + hydrogen atom ([H])    115.4

## CC(=O)Oc1cc(C2CC2)cc(C2CC2)n1

bond  radicals formed                                          bond dissociation enthalpy (kcal/mol)
C-O   acetyl radical (C[C]=O) + [O]c1cc(C2CC2)cc(C2CC2)n1      79.3
C-C   methyl radical ([CH3]) + O=[C]Oc1cc(C2CC2)cc(C2CC2)n1    94.9
C-O   CC([O])=O + [c]1cc(C2CC2)cc(C2CC2)n1                     98.5
C-H   [CH2]C(=O)Oc1cc(C2CC2)cc(C2CC2)n1 + hydrogen atom ([H])  98.7
C-H   CC(=O)Oc1cc([C]2CC2)cc(C2CC2)n1 + hydrogen atom ([H])    100.9
C-H   CC(=O)Oc1cc(C2CC2)cc([C]2CC2)n1 + hydrogen atom ([H])    101.2
C-H   CC(=O)Oc1cc(C2[CH]C2)cc(C2CC2)n1 + hydrogen atom ([H])   108.4
C-H   CC(=O)Oc1cc(C2CC2)cc(C2[CH]C2)n1 + hydrogen atom ([H])   108.9
C-C   CC(=O)Oc1cc(C2CC2)c[c]n1 + [CH]1CC1                      112.0
C-H   CC(=O)Oc1[c]c(C2CC2)cc(C2CC2)n1 + hydrogen atom ([H])    113.5
C-C   CC(=O)Oc1c[c]cc(C2CC2)n1 + [CH]1CC1                      113.5
C-H   CC(=O)Oc1cc(C2CC2)[c]c(C2CC2)n1 + hydrogen atom ([H])    113.6

## CC(=O)Oc1cc(F)cc(CO)n1

bond  radicals formed                                      bond dissociation enthalpy (kcal/mol)
C-H   CC(=O)Oc1cc(F)cc([CH]O)n1 + hydrogen atom ([H])      79.3
C-O   acetyl radical (C[C]=O) + [O]c1cc(F)cc(CO)n1         79.8
C-O   [CH2]c1cc(F)cc(OC(C)=O)n1 + hydroxyl radical ([OH])  84.2
C-C   methyl radical ([CH3]) + O=[C]Oc1cc(F)cc(CO)n1       93.2
C-H   [CH2]C(=O)Oc1cc(F)cc(CO)n1 + hydrogen atom ([H])     98.7
C-C   CC(=O)Oc1cc(F)c[c]n1 + [CH2]O                        98.7
C-O   CC([O])=O + OCc1cc(F)c[c]n1                          99.1
O-H   CC(=O)Oc1cc(F)cc(C[O])n1 + hydrogen atom ([H])       105.9
C-H   CC(=O)Oc1[c]c(F)cc(CO)n1 + hydrogen atom ([H])       116.4
C-H   CC(=O)Oc1cc(F)[c]c(CO)n1 + hydrogen atom ([H])       116.9
C-F   CC(=O)Oc1c[c]cc(CO)n1 + fluorine atom ([F])          126.5